## Heats of reaction (calculated, gas phase, 298.15 K, machine-learned potential, ±3 kJ/mol)

| reaction | type | ΔH (kJ/mol) |
| --- | --- | --- |
| O=c1cc(Cl)[nH]c(=O)[nH]1 + O[N+](=O)[O-] ⇌ O=c1[nH]c(Cl)c([N+](=O)[O-])c(=O)[nH]1 + O | nitration of the aromatic ring with nitric acid | -69.4 |
| O=c1cc(Cl)[nH]c(=O)[nH]1 + ClCl ⇌ O=c1[nH]c(Cl)c(Cl)c(=O)[nH]1 + Cl | chlorination of the aromatic ring | -96.8 |
| O=C(O)C1CCC(F)CC1 + CN ⇌ CNC(=O)C1CCC(F)CC1 + O | condensation of the acid with methylamine | -27.4 |
| O=C(O)C1CCC(F)CC1 + ClCl ⇌ O=C(O)C1CCC(F)(Cl)CC1 + Cl | chlorination of a saturated carbon | -138.2 |
| O=C(O)C1CCC(F)CC1 + C ⇌ CC1CCC(F)CC1 + O=CO | exchange of groups with methane | 36.0 |
| O=C(O)C1CCC(F)CC1 + CO ⇌ COC(=O)C1CCC(F)CC1 + O | esterification with methanol | -20.7 |
| CN(C)C=Cc1ccc(C(F)(F)F)cc1 + O ⇌ CN(C)C(O)Cc1ccc(C(F)(F)F)cc1 | addition of water to the C=C bond | -26.8 |
| CN(C)C=Cc1ccc(C(F)(F)F)cc1 + C ⇌ Cc1ccc(C=CN(C)C)cc1 + FC(F)F | exchange of groups with methane | 27.8 |
| CN(C)C=Cc1ccc(C(F)(F)F)cc1 + Cl ⇌ CN(C)CC(Cl)c1ccc(C(F)(F)F)cc1 | addition of hydrogen chloride to the C=C bond | -21.1 |
| CN(C)C=Cc1ccc(C(F)(F)F)cc1 + Br ⇌ CN(C)C(Br)Cc1ccc(C(F)(F)F)cc1 | addition of hydrogen bromide to the C=C bond | -64.1 |